Heats of reaction (computed, isolated molecules, 298.15 K, ±0.7 kcal/mol)

reaction: heat of reaction (kcal/mol)
c1ncc2nsnc2n1 + chlorine (ClCl) → Clc1ncc2nsnc2n1 + hydrogen chloride (Cl): -28.9
c1ncc2nsnc2n1 + nitric acid (O[N+](=O)[O-]) → O=[N+]([O-])c1ncnc2nsnc12 + water (O): -21.3